## Bond strengths of CCOc1cc(O)c(Br)c(P(C)C)c1, computed (isolated molecules, 298.15 K, from a machine-learned potential, ±2 kJ/mol)

| bond | radicals formed | bond dissociation enthalpy (kJ/mol) |
| --- | --- | --- |
| C-C | [CH3] + [CH2]Oc1cc(O)c(Br)c(P(C)C)c1 | 374 |
| C-O | [CH2]C + CP(C)c1cc([O])cc(O)c1Br | 285 |
| C-O | CC[O] + CP(C)c1c[c]cc(O)c1Br | 429 |
| C-O | CCOc1c[c]c(Br)c(P(C)C)c1 + [OH] | 478 |
| C-Br | CCOc1cc(O)[c]c(P(C)C)c1 + [Br] | 352 |
| C-P | CCOc1c[c]c(Br)c(O)c1 + C[P]C | 362 |
| C-P | CCOc1cc(O)c(Br)c([P]C)c1 + [CH3] | 297 |
| C-H | [CH2]COc1cc(O)c(Br)c(P(C)C)c1 + [H] | 430 |
| C-H | C[CH]Oc1cc(O)c(Br)c(P(C)C)c1 + [H] | 403 |
| C-H | CCOc1[c]c(O)c(Br)c(P(C)C)c1 + [H] | 481 |
| O-H | CCOc1cc([O])c(Br)c(P(C)C)c1 + [H] | 370 |
| C-H | [CH2]P(C)c1cc(OCC)cc(O)c1Br + [H] | 408 |
| C-H | CCOc1[c]c(P(C)C)c(Br)c(O)c1 + [H] | 468 |